Tautomeric equilibria (calculated, isolated molecules, 298.15 K, machine-learned potential, ±0.3 kcal/mol)

tautomer A,tautomer B,ΔH (A to B) (kcal/mol),ΔG (A to B) (kcal/mol)
C=CC1=C(O)NC1,C=CC1CNC1=O,-25.6,-25.9
C=CC1CN=C1O,C=CC1CNC1=O,-15.6,-16.1
C=C(O)Oc1cc(F)ccc1[N+](=O)[O-],CC(=O)Oc1cc(F)ccc1[N+](=O)[O-],-24.8,-25.5
C=C(O)N=C(C)N,CC(=N)NC(C)=O,-18.8,-19.6
CC(=O)N=C(C)N,CC(=N)NC(C)=O,1.6,1.8
C=C(O)NC(C)=N,CC(=N)NC(C)=O,-17.8,-18.3
CC(=N)N=C(C)O,CC(=N)NC(C)=O,-4.7,-5.5
C=C(O)N=c1ccc(C(=O)OC)c[nH]1,COC(=O)c1ccc(NC(C)=O)nc1,-32.7,-33.7
COC(=O)c1ccc(=NC(C)=O)[nH]c1,COC(=O)c1ccc(NC(C)=O)nc1,-7.7,-8.2
COC(O)=C1C=CC(=NC(C)=O)N=C1,COC(=O)c1ccc(NC(C)=O)nc1,-49.7,-49.3
C=C(O)N=C1C=CC(=C(O)OC)C=N1,COC(=O)c1ccc(NC(C)=O)nc1,-61.8,-62.5